**Computed conformers (gas phase, atoms numbered as in the SMILES, hydrogens last, machine-learned potential, ±0.4 kJ/mol)**

C[S@@](=O)/C=C/[C@@H](C=O)CF

conformer: shape | ΔE (kJ/mol)
1: C1-S2-C4-C5 -115°; C4-C5-C6-C7 116°; C5-C6-C7-O8 123°; C5-C6-C9-F10 65° | 0.00
2: C1-S2-C4-C5 -118°; C4-C5-C6-C7 -125°; C5-C6-C7-O8 150°; C5-C6-C9-F10 -59° | 2.26
3: C1-S2-C4-C5 -120°; C4-C5-C6-C7 107°; C5-C6-C7-O8 102°; C5-C6-C9-F10 171° | 3.26
4: C1-S2-C4-C5 121°; C4-C5-C6-C7 -37°; C5-C6-C7-O8 147°; C5-C6-C9-F10 -57° | 11.56

C[S@@](=O)/C=C/[C@H](C=O)CF

1: C1-S2-C4-C5 -117°; C4-C5-C6-C7 128°; C5-C6-C7-O8 -130°; C5-C6-C9-F10 -64° | 0.00
2: C1-S2-C4-C5 -117°; C4-C5-C6-C7 24°; C5-C6-C7-O8 -117°; C5-C6-C9-F10 -60° | 3.74
3: C1-S2-C4-C5 -119°; C4-C5-C6-C7 -112°; C5-C6-C7-O8 134°; C5-C6-C9-F10 62° | 5.22
4: C1-S2-C4-C5 119°; C4-C5-C6-C7 -112°; C5-C6-C7-O8 -120°; C5-C6-C9-F10 -62° | 7.47

C[S@@](=O)/C=C\[C@@H](C=O)CF

1: C1-S2-C4-C5 -131°; C4-C5-C6-C7 85°; C5-C6-C7-O8 113°; C5-C6-C9-F10 60° | 0.00
2: C1-S2-C4-C5 -115°; C4-C5-C6-C7 139°; C5-C6-C7-O8 -11°; C5-C6-C9-F10 -59° | 0.88
3: C1-S2-C4-C5 110°; C4-C5-C6-C7 134°; C5-C6-C7-O8 122°; C5-C6-C9-F10 64° | 4.32
4: C1-S2-C4-C5 -115°; C4-C5-C6-C7 156°; C5-C6-C7-O8 4°; C5-C6-C9-F10 -175° | 4.59
5: C1-S2-C4-C5 -129°; C4-C5-C6-C7 87°; C5-C6-C7-O8 94°; C5-C6-C9-F10 173° | 4.80

C[S@@](=O)/C=C/[C@@H](C=O)[Si](C)(C)C

1: C1-S2-C4-C5 -120°; C4-C5-C6-C7 138°; C5-C6-C7-O8 -153°; C5-C6-Si9-C10 53° | 0.00
2: C1-S2-C4-C5 -121°; C4-C5-C6-C7 146°; C5-C6-C7-O8 27°; C5-C6-Si9-C10 -170° | 1.26
3: C1-S2-C4-C5 126°; C4-C5-C6-C7 150°; C5-C6-C7-O8 26°; C5-C6-Si9-C10 68° | 1.50
4: C1-S2-C4-C5 -117°; C4-C5-C6-C7 129°; C5-C6-C7-O8 113°; C5-C6-Si9-C10 -179° | 12.06